**Proton affinities, computed (isolated molecules, 298.15 K, from a machine-learned potential, ±0.02 eV)**

**CCc1nc(F)co1**

ion formed        atom  proton affinity (eV)
CCc1[nH+]c(F)co1  N     9.006

**CCc1nc(N)co1**

ion formed         atom  proton affinity (eV)
CCc1[nH+]c(N)co1   N     9.540
CCc1nc([NH3+])co1  N     8.998

**CCc1nc(OC(C)=O)co1**

ion formed              atom  proton affinity (eV)
CCc1[nH+]c(OC(C)=O)co1  N     9.438
CCc1nc(OC(C)=[OH+])co1  O     8.974